**Computed reaction thermochemistry (isolated molecules, 298.15 K, ±3 kJ/mol)**

reaction                                                  type                                       heat of reaction (kJ/mol)  ΔG (kJ/mol)
CC(=O)CCN=Cc1cccs1 + ClCl -> CC(=O)CCN=Cc1ccc(Cl)s1 + Cl  chlorination of the aromatic ring          -100.1                     -97.3
CC(=O)CCN=Cc1cccs1 + O -> CC(O)(O)CCN=Cc1cccs1            hydration of the carbonyl group            -32.0                      20.7
NC(CF)CCl -> C=C(N)CF + Cl                                loss of hydrogen chloride                  39.2                       -5.2
NC(CF)CCl + C -> CC(N)CCl + CF                            exchange of groups with methane            20.4                       15.2
CCc1ccccn1 + ClCl -> CC(Cl)c1ccccn1 + Cl                  chlorination of a saturated carbon         -125.5                     -121.8
CC(=O)c1cncc(S)c1 + NO -> CC(=NO)c1cncc(S)c1 + O          oxime formation                            -43.9                      -38.7
CC(=O)c1cncc(S)c1 + O -> CC(O)(O)c1cncc(S)c1              hydration of the carbonyl group            -14.9                      34.8
CC(C)(N)CC1CC1 + C -> CC + CC(N)CC1CC1                    exchange of groups with methane            22.7                       17.2
CC(C)(N)CC1CC1 + ClCl -> CC(C)(N)C(Cl)C1CC1 + Cl          chlorination of a saturated carbon         -132.9                     -129.6
O=C(O)OCCCO + CN -> CNC(=O)OCCCO + O                      condensation of the acid with methylamine  -31.4                      -34.1
O=C(O)OCCCO + C -> CCCOC(=O)O + CO                        exchange of groups with methane            29.4                       15.7